Computed conformers of c1nc2c(cc1NC[C@]13CCCC[C@H]1CCNC3)CCSC2 (isolated molecules, atoms numbered as in the SMILES, hydrogens last, ±0.1 kcal/mol)

conformer,shape,relative energy (kcal/mol)
1,C5-C6-N7-C8 17°; C6-N7-C8-C9 179°; N7-C8-C9-C10 -61°; C8 on C9 axial; C18 on C9 equatorial; C15 on C14 axial; C8 on C9 equatorial; C10 on C9 axial; C13 on C14 equatorial,0.00
2,C5-C6-N7-C8 -14°; C6-N7-C8-C9 -178°; N7-C8-C9-C10 -54°; C8 on C9 axial; C18 on C9 equatorial; C15 on C14 axial; C8 on C9 equatorial; C10 on C9 axial; C13 on C14 equatorial,0.28
3,C5-C6-N7-C8 -18°; C6-N7-C8-C9 -178°; N7-C8-C9-C10 179°; C8 on C9 axial; C18 on C9 equatorial; C15 on C14 axial; C8 on C9 equatorial; C10 on C9 axial; C13 on C14 equatorial,0.70
4,C5-C6-N7-C8 167°; C6-N7-C8-C9 -177°; N7-C8-C9-C10 179°; C8 on C9 axial; C18 on C9 equatorial; C15 on C14 axial; C8 on C9 equatorial; C10 on C9 axial; C13 on C14 equatorial,1.03
5,C5-C6-N7-C8 166°; C6-N7-C8-C9 177°; N7-C8-C9-C10 -62°; C8 on C9 equatorial; C18 on C9 axial; C15 on C14 equatorial; C8 on C9 axial; C10 on C9 equatorial; C13 on C14 axial,1.25